# Tautomeric equilibria, computed (gas phase, 298.15 K, machine-learned potential, ±2 kJ/mol)

tautomer A: tautomer B | ΔH (A to B) (kJ/mol) | ΔG (A to B) (kJ/mol)
CP(C)C1=C(O)NC1CCl: CP(C)C1C(=O)NC1CCl | -114 | -115
CP(C)C1C(O)=NC1CCl: CP(C)C1C(=O)NC1CCl | -67 | -68
CS(=O)(=O)C1=C(O)NC1CC(=O)O: CS(=O)(=O)C1C(=O)NC1CC(=O)O | -96 | -99
CS(=O)(=O)C1C(=O)NC1C=C(O)O: CS(=O)(=O)C1C(=O)NC1CC(=O)O | -93 | -95
CS(=O)(=O)C1C(O)=NC1CC(=O)O: CS(=O)(=O)C1C(=O)NC1CC(=O)O | -69 | -71
CS(=O)(=O)C1=C(O)NC1C=C(O)O: CS(=O)(=O)C1C(=O)NC1CC(=O)O | -191 | -193
CS(=O)(=O)C1C(O)=NC1c1ccc(N)cc1: CS(=O)(=O)C1C(=O)NC1c1ccc(N)cc1 | -71 | -71
CS(=O)(=O)C1=C(O)NC1c1ccc(N)cc1: CS(=O)(=O)C1C(=O)NC1c1ccc(N)cc1 | -101 | -102
CS(=O)(=O)C1CC(O)=N1: CS(=O)(=O)C1CC(=O)N1 | -55 | -57
CS(=O)(=O)C1C=C(O)N1: CS(=O)(=O)C1CC(=O)N1 | -122 | -123